Computed forces (±0.00018 hartree/bohr), one bond to hydrogen stretched or pressed. Atoms in the order of the SMILES, hydrogens last

molecule	bond	relaxed length (bohr)	length (bohr)	force on H, away from its neighbour (hartree/bohr)	energy above the relaxed shape (hartree)
N#Cc1cccnc1C#N	C4–H11	2.041	1.878	0.0758	0.0057
C/C(=C/c1ccncc1)N(C)C	C11–H21	2.072	2.693	-0.0792	0.0338
C=C(CO/C=C/S)C1CCC1	C3–H14	2.071	2.278	-0.0487	0.0056